**Computed bond lengths and angles (isolated molecules, atoms numbered as in the SMILES, hydrogens last)**

O=C(O)[C@@H]1O[C@H]1Br

| bond | length (Å) |
| --- | --- |
| O1=C2 | 1.199 |
| C2-O3 | 1.343 |
| C2-C4 | 1.495 |
| C4-O5 | 1.435 |
| O5-C6 | 1.387 |
| C6-Br7 | 1.908 |
| C6-C4 | 1.463 |
| O3-H8 | 0.966 |
| C4-H9 | 1.081 |
| C6-H10 | 1.081 |

| angle | value (degrees) |
| --- | --- |
| O1-C2-O3 | 124.5 |
| O1-C2-C4 | 124.7 |
| O3-C2-C4 | 110.7 |
| C2-C4-O5 | 114.7 |
| C2-C4-C6 | 117.9 |
| O5-C4-C6 | 57.2 |
| C4-O5-C6 | 62.4 |
| O5-C6-Br7 | 117.4 |
| O5-C6-C4 | 60.4 |
| Br7-C6-C4 | 119.7 |

C#CCOC(=O)/C=C/c1ccc(C#N)cc1

| bond | length (Å) |
| --- | --- |
| C1#C2 | 1.203 |
| C2-C3 | 1.456 |
| C3-O4 | 1.436 |
| O4-C5 | 1.347 |
| C5=O6 | 1.206 |
| C5-C7 | 1.476 |
| C7=C8 | 1.339 |
| C8-C9 | 1.462 |
| C9:C10 | 1.398 |
| C10:C11 | 1.387 |
| C11:C12 | 1.394 |
| C12-C13 | 1.434 |
| C13#N14 | 1.158 |
| C12:C15 | 1.399 |
| C15:C16 | 1.383 |
| C16:C9 | 1.401 |
| C1-H17 | 1.062 |
| C3-H18 | 1.089 |
| C3-H19 | 1.089 |
| C7-H20 | 1.080 |
| C8-H21 | 1.084 |
| C10-H22 | 1.081 |
| C11-H23 | 1.080 |
| C15-H24 | 1.080 |
| C16-H25 | 1.080 |

| angle | value (degrees) |
| --- | --- |
| C1-C2-C3 | 178.4 |
| C2-C3-O4 | 108.1 |
| C3-O4-C5 | 113.7 |
| O4-C5-O6 | 123.5 |
| O4-C5-C7 | 110.5 |
| O6-C5-C7 | 126.0 |
| C5-C7-C8 | 119.5 |
| C7-C8-C9 | 126.5 |
| C8-C9-C10 | 118.5 |
| C8-C9-C16 | 122.8 |
| C10-C9-C16 | 118.7 |
| C9-C10-C11 | 121.1 |
| C10-C11-C12 | 119.5 |
| C11-C12-C13 | 120.1 |

C#CCOC(=O)/C=C\c1ccc(C#N)cc1

| bond | length (Å) |
| --- | --- |
| C1#C2 | 1.204 |
| C2-C3 | 1.460 |
| C3-O4 | 1.434 |
| O4-C5 | 1.354 |
| C5=O6 | 1.204 |
| C5-C7 | 1.476 |
| C7=C8 | 1.343 |
| C8-C9 | 1.470 |
| C9:C10 | 1.398 |
| C10:C11 | 1.385 |
| C11:C12 | 1.396 |
| C12-C13 | 1.434 |
| C13#N14 | 1.158 |
| C12:C15 | 1.395 |
| C15:C16 | 1.385 |
| C16:C9 | 1.400 |
| C1-H17 | 1.062 |
| C3-H18 | 1.086 |
| C3-H19 | 1.088 |
| C7-H20 | 1.080 |
| C8-H21 | 1.085 |
| C10-H22 | 1.077 |
| C11-H23 | 1.080 |
| C15-H24 | 1.080 |
| C16-H25 | 1.082 |

| angle | value (degrees) |
| --- | --- |
| C1-C2-C3 | 179.1 |
| C2-C3-O4 | 111.6 |
| C3-O4-C5 | 114.6 |
| O4-C5-O6 | 123.1 |
| O4-C5-C7 | 109.0 |
| O6-C5-C7 | 127.9 |
| C5-C7-C8 | 127.8 |
| C7-C8-C9 | 131.9 |
| C8-C9-C10 | 124.0 |
| C8-C9-C16 | 117.1 |
| C10-C9-C16 | 118.8 |
| C9-C10-C11 | 120.4 |
| C10-C11-C12 | 120.1 |
| C11-C12-C13 | 120.0 |

CC(=O)[C@@H](O)[C@@H]1C[C@@H]1Br

| bond | length (Å) |
| --- | --- |
| C1-C2 | 1.498 |
| C2=O3 | 1.213 |
| C2-C4 | 1.525 |
| C4-O5 | 1.402 |
| C4-C6 | 1.509 |
| C6-C7 | 1.506 |
| C7-C8 | 1.491 |
| C8-Br9 | 1.914 |
| C8-C6 | 1.502 |
| C1-H10 | 1.085 |
| C1-H11 | 1.090 |
| C1-H12 | 1.089 |
| C4-H13 | 1.096 |
| O5-H14 | 0.968 |
| C6-H15 | 1.084 |
| C7-H16 | 1.079 |
| C7-H17 | 1.080 |
| C8-H18 | 1.078 |

| angle | value (degrees) |
| --- | --- |
| C1-C2-O3 | 122.9 |
| C1-C2-C4 | 118.3 |
| O3-C2-C4 | 118.9 |
| C2-C4-O5 | 109.8 |
| C2-C4-C6 | 111.2 |
| O5-C4-C6 | 110.0 |
| C4-C6-C7 | 118.0 |
| C4-C6-C8 | 123.2 |
| C7-C6-C8 | 59.4 |
| C6-C7-C8 | 60.1 |
| C7-C8-Br9 | 119.6 |
| C7-C8-C6 | 60.4 |
| Br9-C8-C6 | 122.3 |

CC(=O)[C@@H](O)[C@@H]1C[C@H]1Br

| bond | length (Å) |
| --- | --- |
| C1-C2 | 1.500 |
| C2=O3 | 1.213 |
| C2-C4 | 1.523 |
| C4-O5 | 1.400 |
| C4-C6 | 1.516 |
| C6-C7 | 1.509 |
| C7-C8 | 1.494 |
| C8-Br9 | 1.909 |
| C8-C6 | 1.490 |
| C1-H10 | 1.085 |
| C1-H11 | 1.091 |
| C1-H12 | 1.089 |
| C4-H13 | 1.097 |
| O5-H14 | 0.969 |
| C6-H15 | 1.081 |
| C7-H16 | 1.081 |
| C7-H17 | 1.079 |
| C8-H18 | 1.077 |

| angle | value (degrees) |
| --- | --- |
| C1-C2-O3 | 122.8 |
| C1-C2-C4 | 118.2 |
| O3-C2-C4 | 119.0 |
| C2-C4-O5 | 109.6 |
| C2-C4-C6 | 110.0 |
| O5-C4-C6 | 111.1 |
| C4-C6-C7 | 119.8 |
| C4-C6-C8 | 118.8 |
| C7-C6-C8 | 59.8 |
| C6-C7-C8 | 59.5 |
| C7-C8-Br9 | 119.2 |
| C7-C8-C6 | 60.8 |
| Br9-C8-C6 | 118.7 |

CC(=O)[C@@H](O)[C@H]1C[C@@H]1Br

| bond | length (Å) |
| --- | --- |
| C1-C2 | 1.499 |
| C2=O3 | 1.213 |
| C2-C4 | 1.525 |
| C4-O5 | 1.400 |
| C4-C6 | 1.514 |
| C6-C7 | 1.506 |
| C7-C8 | 1.494 |
| C8-Br9 | 1.910 |
| C8-C6 | 1.492 |
| C1-H10 | 1.089 |
| C1-H11 | 1.091 |
| C1-H12 | 1.085 |
| C4-H13 | 1.098 |
| O5-H14 | 0.969 |
| C6-H15 | 1.081 |
| C7-H16 | 1.079 |
| C7-H17 | 1.079 |
| C8-H18 | 1.078 |

| angle | value (degrees) |
| --- | --- |
| C1-C2-O3 | 122.9 |
| C1-C2-C4 | 118.2 |
| O3-C2-C4 | 118.9 |
| C2-C4-O5 | 109.6 |
| C2-C4-C6 | 109.9 |
| O5-C4-C6 | 111.2 |
| C4-C6-C7 | 120.5 |
| C4-C6-C8 | 118.7 |
| C7-C6-C8 | 59.8 |
| C6-C7-C8 | 59.6 |
| C7-C8-Br9 | 120.0 |
| C7-C8-C6 | 60.6 |
| Br9-C8-C6 | 118.8 |